Computed geometry and vibrations (gas phase, Å, at the energy minimum):

**CC(=O)[C@]12CCSCC[C@H](F)[C@@H]1CCCN2, C12H20FNOS**

Vibrational wavenumbers, cm⁻¹: 40, 74, 102, 133, 141, 161, 185, 187, 221, 226, 252, 281, 302, 310, 347, 356, 384, 408, 448, 455, 481, 526, 547, 598, 608, 644, 653, 685, 702, 753, 823, 861, 877, 889, 898, 907, 932, 956, 958, 990, 998, 1028, 1043, 1070, 1080, 1098, 1109, 1126, 1147, 1151, 1185, 1192, 1204, 1217, 1236, 1244, 1261, 1305, 1314, 1319, 1332, 1345, 1372, 1379, 1383, 1390, 1393, 1398, 1404, 1408, 1426, 1460, 1470, 1471, 1480, 1484, 1488, 1488, 1497, 1510, 1514, 1754, 2988, 3028, 3032, 3035, 3038, 3047, 3061, 3063, 3067, 3070, 3084, 3084, 3088, 3109, 3116, 3118, 3118, 3124, 3161, 3507
Zero-point energy: 822 kJ/mol
Entropy at 298.15 K (vibrations below 60 cm^-1 counted as 60): 511.6 J/(mol K)
Rotational constants (GHz): 0.676, 0.416, 0.397

36
CC(=O)[C@]12CCSCC[C@H](F)[C@@H]1CCCN2
H -0.162 1.489 -0.049
C -1.737 0.804 1.173
H -3.378 -0.423 -1.595
C 1.084 -0.504 -1.201
H -3.792 0.865 0.512
H -2.659 1.681 -0.567
H -1.257 -1.265 -2.006
C 0.730 0.614 1.689
C 2.647 1.749 0.400
H 0.381 1.068 -2.483
C -0.344 -1.935 0.334
H 1.380 -3.086 -0.199
N -1.327 -0.497 -1.349
F 1.483 -0.575 1.687
H -2.898 -1.321 -0.148
C 1.718 1.759 1.611
C -2.669 -0.445 -0.767
C 1.314 0.772 -2.007
C 0.296 -3.151 -0.296
C -0.338 0.614 0.578
C -2.794 0.809 0.077
H 2.037 0.548 -2.789
H -1.947 0.013 1.890
H 3.444 2.473 0.568
H 1.056 -1.311 -1.938
H 1.158 2.697 1.636
S 1.921 2.284 -1.173
H -0.062 -4.036 0.220
H -1.751 1.756 1.710
H 0.068 -3.227 -1.359
H 2.337 1.724 2.511
H 1.936 -0.716 -0.558
H 3.130 0.780 0.283
C -0.215 -0.578 -0.385
O -1.024 -2.055 1.331
H 0.231 0.628 2.658

**CC(=O)[C@]12CCSCC[C@@H](F)[C@H]1CCCN2, C12H20FNOS**

Vibrational wavenumbers, cm⁻¹: 75, 76, 96, 114, 128, 148, 160, 197, 220, 226, 251, 269, 282, 310, 339, 362, 399, 407, 440, 460, 478, 511, 555, 599, 631, 653, 666, 702, 730, 774, 800, 836, 869, 878, 902, 914, 924, 954, 970, 993, 1009, 1031, 1041, 1058, 1068, 1098, 1102, 1121, 1147, 1173, 1176, 1180, 1203, 1214, 1227, 1262, 1276, 1289, 1300, 1314, 1322, 1330, 1360, 1369, 1373, 1375, 1390, 1397, 1400, 1409, 1428, 1473, 1479, 1482, 1486, 1490, 1495, 1503, 1505, 1515, 1517, 1754, 2925, 3024, 3037, 3045, 3046, 3050, 3052, 3068, 3069, 3075, 3080, 3086, 3090, 3104, 3114, 3116, 3120, 3131, 3161, 3542
Zero-point energy: 822 kJ/mol
Entropy at 298.15 K (vibrations below 60 cm^-1 counted as 60): 514.3 J/(mol K)
Rotational constants (GHz): 0.699, 0.428, 0.327

36
CC(=O)[C@]12CCSCC[C@@H](F)[C@H]1CCCN2
H 1.179 -1.186 1.074
H -0.865 -0.361 -1.454
C -1.907 1.836 0.980
O 0.600 1.222 -2.330
H 0.336 -2.979 1.442
H 2.474 -0.209 0.447
C 2.153 2.292 -0.896
S 1.615 -3.328 -0.576
C 0.124 -3.363 0.447
C 1.508 -0.649 0.188
H 2.906 1.850 -0.245
H 0.892 -1.385 -1.760
H -0.266 3.121 0.498
H -2.916 0.740 -0.593
H 1.755 3.171 -0.389
C 1.027 1.330 -1.201
C -0.916 -0.050 -0.409
H -1.661 1.826 -1.149
C -0.503 2.347 1.246
H -2.608 2.671 0.966
H 2.608 2.601 -1.832
C 1.661 -1.579 -1.015
H -2.556 -1.187 0.256
H -1.108 -2.702 -1.217
H -0.068 -4.429 0.558
C -1.918 1.115 -0.360
H -2.198 1.159 1.784
C 0.485 0.475 -0.028
F -1.215 -1.191 1.720
C -1.470 -1.267 0.351
H -1.974 -3.305 0.175
H 2.617 -1.435 -1.517
H 1.348 1.500 1.515
C -1.126 -2.688 -0.126
N 0.422 1.223 1.222
H -0.435 2.812 2.229

**CC(=O)[C@]12CCSCC[C@@H](F)[C@@H]1CCCN2, C12H20FNOS**

Vibrational wavenumbers, cm⁻¹: 72, 89, 107, 117, 142, 173, 184, 207, 209, 231, 256, 273, 290, 305, 324, 389, 408, 413, 435, 453, 493, 523, 548, 597, 616, 631, 657, 676, 712, 776, 803, 855, 862, 890, 906, 927, 937, 972, 990, 1001, 1010, 1020, 1038, 1073, 1085, 1111, 1113, 1130, 1154, 1163, 1179, 1188, 1196, 1226, 1234, 1242, 1256, 1296, 1302, 1311, 1329, 1334, 1347, 1360, 1377, 1380, 1387, 1400, 1403, 1414, 1434, 1464, 1471, 1476, 1480, 1487, 1490, 1493, 1500, 1518, 1523, 1751, 2992, 3030, 3034, 3035, 3040, 3055, 3056, 3062, 3066, 3080, 3086, 3086, 3089, 3094, 3105, 3112, 3115, 3132, 3164, 3508
Zero-point energy: 823 kJ/mol
Entropy at 298.15 K (vibrations below 60 cm^-1 counted as 60): 508.5 J/(mol K)
Rotational constants (GHz): 0.650, 0.403, 0.370

36
CC(=O)[C@]12CCSCC[C@@H](F)[C@@H]1CCCN2
S 1.015 -3.131 0.714
C 0.582 1.918 2.100
H -3.261 1.226 -1.441
C -1.201 1.358 -2.062
F 2.507 1.030 -0.092
H 0.961 1.303 -2.185
H 2.324 -3.305 -1.221
C -0.758 -1.035 1.531
H 0.389 2.680 2.849
H 1.173 2.331 1.286
H 1.735 -0.428 1.035
H -0.010 -0.700 -1.079
H 0.345 2.291 -0.878
C 2.405 -1.192 -0.835
C 1.717 -0.124 -0.010
H -2.807 0.212 0.607
C 0.182 1.358 -1.424
H -1.336 2.240 -2.689
C -0.797 0.204 0.609
H 3.402 -1.343 -0.421
H 0.816 -2.496 -1.570
O -1.780 1.868 2.000
C -0.644 -2.394 0.837
H -1.693 -1.012 2.097
H -1.305 0.478 -2.701
H 0.042 -0.944 2.267
C -2.274 1.328 -0.989
C 1.652 -2.522 -0.872
C -0.737 1.402 1.592
H -1.187 -3.131 1.427
C 0.291 0.161 -0.481
H -1.109 -2.377 -0.148
H -2.260 2.276 -0.438
H 2.526 -0.825 -1.858
H 1.173 1.114 2.539
N -2.077 0.180 -0.096

**CC(=O)[C@]12CN(B(O)O)[C@@]13CCCC[C@H]3OCN2, C11H19BN2O4**

Vibrational wavenumbers, cm⁻¹: 40, 83, 90, 97, 119, 145, 182, 203, 224, 257, 265, 289, 305, 332, 354, 356, 382, 398, 425, 428, 450, 475, 491, 511, 526, 547, 587, 607, 644, 650, 657, 721, 742, 810, 823, 863, 871, 925, 940, 947, 968, 971, 981, 999, 1008, 1026, 1047, 1055, 1066, 1070, 1094, 1110, 1124, 1132, 1156, 1161, 1181, 1191, 1200, 1228, 1255, 1270, 1285, 1304, 1312, 1333, 1342, 1358, 1378, 1392, 1396, 1398, 1399, 1405, 1420, 1468, 1474, 1480, 1485, 1489, 1495, 1506, 1523, 1530, 1540, 1740, 2997, 3024, 3029, 3039, 3043, 3050, 3054, 3073, 3082, 3088, 3095, 3101, 3124, 3130, 3141, 3162, 3496, 3878, 3896
Zero-point energy: 825 kJ/mol
Entropy at 298.15 K (vibrations below 60 cm^-1 counted as 60): 525.8 J/(mol K)
Rotational constants (GHz): 0.528, 0.502, 0.333

37
CC(=O)[C@]12CN(B(O)O)[C@@]13CCCC[C@H]3OCN2
C -0.795 2.491 0.979
B 0.026 -2.263 -1.167
H 2.826 1.168 1.797
H -1.755 2.227 1.438
C -1.030 0.953 -0.724
H 1.627 0.807 -1.712
H -1.710 2.861 -0.783
C 1.327 -0.351 2.061
O 0.222 1.709 1.574
C 2.667 0.127 1.511
C -2.424 0.465 -0.224
N -0.869 2.365 -0.501
H -0.550 3.522 1.220
C -2.748 -0.985 0.053
H -3.737 -1.020 0.500
H 3.473 -0.460 1.954
H 1.235 -1.430 1.923
H -2.018 -1.464 0.700
H 3.651 0.368 -0.398
C 1.560 0.828 -0.626
O 0.542 -2.908 -0.070
H -2.763 -1.549 -0.880
C -0.805 0.097 -2.010
O -3.311 1.291 -0.172
N -0.107 -0.866 -1.135
H 0.599 -3.852 -0.223
H -0.785 -0.100 1.732
O -0.388 -3.029 -2.235
C 2.695 0.014 -0.009
H -1.698 -0.283 -2.508
H -0.659 -2.518 -2.997
H 2.598 -1.035 -0.302
C 0.160 0.287 1.340
C 0.210 0.227 -0.184
H 1.638 1.865 -0.313
H 1.242 -0.137 3.127
H -0.149 0.577 -2.736

**CC(=O)[C@]12COC[C@H]1[C@H](F)CN2C(N)=O, C9H13FN2O3**

Vibrational wavenumbers, cm⁻¹: 40, 81, 90, 110, 148, 159, 177, 182, 217, 275, 300, 314, 356, 392, 401, 427, 439, 468, 530, 579, 593, 614, 628, 718, 742, 785, 805, 886, 909, 940, 954, 970, 1009, 1020, 1027, 1054, 1058, 1092, 1115, 1125, 1135, 1146, 1190, 1234, 1240, 1260, 1271, 1292, 1313, 1326, 1343, 1354, 1376, 1394, 1395, 1407, 1466, 1476, 1488, 1505, 1514, 1527, 1636, 1748, 1767, 3007, 3024, 3054, 3056, 3099, 3102, 3107, 3118, 3133, 3167, 3168, 3594, 3713
Zero-point energy: 597 kJ/mol
Entropy at 298.15 K (vibrations below 60 cm^-1 counted as 60): 484.0 J/(mol K)
Rotational constants (GHz): 0.713, 0.624, 0.579

28
CC(=O)[C@]12COC[C@H]1[C@H](F)CN2C(N)=O
H -1.032 -2.170 -1.794
H -2.391 1.656 2.306
H 0.139 -0.608 -3.204
O -1.404 2.626 0.216
O 1.542 0.924 2.003
H -1.903 0.358 -1.467
H -2.013 -0.010 1.777
C 0.933 1.481 -0.938
C -1.072 1.547 0.655
H 1.149 -1.944 -0.781
H -0.809 0.921 2.667
H 1.832 1.642 -0.354
C -0.128 0.679 -0.180
C -1.616 0.992 1.938
O 1.246 0.662 -2.057
N 0.469 -0.438 0.550
C -0.011 0.260 -2.564
F -2.055 -1.705 -0.135
H 0.508 2.436 -1.256
H 2.222 -2.069 1.404
N 2.044 -1.298 2.022
C -0.895 -0.028 -1.336
C 1.379 -0.192 1.537
H 0.156 -2.526 0.589
H -0.456 1.065 -3.156
H 2.808 -1.052 2.627
C -0.944 -1.493 -0.946
C 0.303 -1.715 -0.122

**CC(=O)[C@]12COC[C@H]1[C@@H](F)CN2C(N)=O, C9H13FN2O3**

Vibrational wavenumbers, cm⁻¹: 42, 66, 87, 118, 144, 159, 167, 182, 214, 253, 303, 354, 361, 397, 400, 418, 436, 486, 537, 558, 601, 606, 616, 666, 748, 782, 789, 830, 927, 942, 968, 984, 1013, 1021, 1039, 1052, 1098, 1105, 1126, 1140, 1145, 1170, 1185, 1231, 1243, 1255, 1265, 1297, 1316, 1339, 1351, 1358, 1380, 1391, 1396, 1417, 1464, 1470, 1488, 1514, 1525, 1528, 1636, 1748, 1770, 3015, 3025, 3048, 3053, 3077, 3106, 3112, 3126, 3141, 3163, 3166, 3592, 3710
Zero-point energy: 598 kJ/mol
Entropy at 298.15 K (vibrations below 60 cm^-1 counted as 60): 486.6 J/(mol K)
Rotational constants (GHz): 0.761, 0.608, 0.496

28
CC(=O)[C@]12COC[C@H]1[C@@H](F)CN2C(N)=O
C -2.713 0.118 0.191
C -1.739 -0.988 -0.099
H 1.135 2.791 -1.460
H 2.030 1.181 0.217
H 1.465 -2.796 1.080
H -3.688 -0.317 0.386
C 0.566 -1.561 -1.065
O -1.012 0.718 -2.393
O 1.871 -1.537 -0.507
H 2.558 -1.432 1.414
H -0.230 -1.455 1.925
N 0.035 0.763 -0.389
C 1.664 -1.739 0.880
C -0.247 -0.653 -0.137
C 0.736 0.485 1.778
H -0.108 0.882 2.342
F 1.828 0.495 2.624
C 0.994 1.325 0.541
H 0.605 -1.188 -2.083
H -2.386 0.711 1.046
C -0.269 1.292 -1.612
C 0.421 -0.909 1.246
H 0.803 2.382 0.714
H 0.147 -2.569 -1.045
O -2.087 -2.140 -0.229
H -2.766 0.781 -0.670
N 0.253 2.541 -1.869
H 0.133 2.818 -2.828